## Conformers, calculated (gas phase, atoms numbered as in the SMILES, hydrogens last, from a machine-learned potential, ±0.1 kcal/mol)

### O=[N+]([O-])c1ccc(-c2cc(S)no2)cc1

conformer: shape | ΔE (kcal/mol)
1: O1-N2-C4-C5 179°; C6-C7-C8-C9 0°; C9-C10-S11-H19 -180° | 0.00
2: O1-N2-C4-C5 1°; C6-C7-C8-C9 180°; C9-C10-S11-H19 0° | 1.30

### OB(O)c1cc(O)no1

1: H10-O1-B2-O3 0°; O1-B2-O3-H11 180°; O1-B2-C4-C5 0°; C5-C6-O7-H13 -180° | 0.00
2: H10-O1-B2-O3 -180°; O1-B2-O3-H11 180°; O1-B2-C4-C5 1°; C5-C6-O7-H13 -180° | 2.64
3: H10-O1-B2-O3 -179°; O1-B2-O3-H11 0°; O1-B2-C4-C5 2°; C5-C6-O7-H13 180° | 3.23

### OB(O)c1ccno1

1: H9-O1-B2-O3 0°; O1-B2-O3-H10 -180°; O1-B2-C4-C5 -1° | 0.00
2: H9-O1-B2-O3 179°; O1-B2-O3-H10 180°; O1-B2-C4-C5 -1° | 2.73
3: H9-O1-B2-O3 180°; O1-B2-O3-H10 0°; O1-B2-C4-C5 0° | 3.29

### OCCc1cc(Cl)no1

1: H10-O1-C2-C3 -59°; O1-C2-C3-C4 72°; C2-C3-C4-C5 119° | 0.00
2: H10-O1-C2-C3 68°; O1-C2-C3-C4 -65°; C2-C3-C4-C5 104° | 0.00
3: H10-O1-C2-C3 172°; O1-C2-C3-C4 -67°; C2-C3-C4-C5 81° | 0.60
4: H10-O1-C2-C3 -177°; O1-C2-C3-C4 -179°; C2-C3-C4-C5 111° | 0.74
5: H10-O1-C2-C3 -67°; O1-C2-C3-C4 -62°; C2-C3-C4-C5 20° | 0.75

### OCCc1cc(F)no1

1: H10-O1-C2-C3 59°; O1-C2-C3-C4 -72°; C2-C3-C4-C5 -120° | 0.00
2: H10-O1-C2-C3 69°; O1-C2-C3-C4 -64°; C2-C3-C4-C5 105° | 0.01
3: H10-O1-C2-C3 -67°; O1-C2-C3-C4 -62°; C2-C3-C4-C5 22° | 0.68
4: H10-O1-C2-C3 -177°; O1-C2-C3-C4 -179°; C2-C3-C4-C5 111° | 0.73
5: H10-O1-C2-C3 71°; O1-C2-C3-C4 177°; C2-C3-C4-C5 108° | 1.30

### OCCc1cc(OC(F)(F)F)no1

1: H14-O1-C2-C3 -60°; O1-C2-C3-C4 72°; C2-C3-C4-C5 120°; C5-C6-O7-C8 179°; C6-O7-C8-F9 -180° | 0.00
2: H14-O1-C2-C3 69°; O1-C2-C3-C4 -65°; C2-C3-C4-C5 104°; C5-C6-O7-C8 1°; C6-O7-C8-F9 179° | 0.21
3: H14-O1-C2-C3 -58°; O1-C2-C3-C4 71°; C2-C3-C4-C5 115°; C5-C6-O7-C8 -3°; C6-O7-C8-F9 -179° | 0.24
4: H14-O1-C2-C3 172°; O1-C2-C3-C4 -68°; C2-C3-C4-C5 82°; C5-C6-O7-C8 179°; C6-O7-C8-F9 62° | 0.48
5: H14-O1-C2-C3 173°; O1-C2-C3-C4 -67°; C2-C3-C4-C5 78°; C5-C6-O7-C8 0°; C6-O7-C8-F9 180° | 0.62